## Electron affinities of radicals, computed (gas phase, 298.15 K, ±0.4 kcal/mol)

radical,anion,electron affinity (kcal/mol)
BrC1=N[N]C=N1,Brc1nc[n-]n1,85.7
CC=C=C[S],CC=C=C[S-],49.4